## Computed conformers (isolated molecules, atoms numbered as in the SMILES, hydrogens last, machine-learned potential, ±0.4 kJ/mol)

### CP(C)[C@H]1C=N1

conformer,shape,energy above the lowest (kJ/mol)
1,C1-P2-C4-C5 -122°,0.00
2,C1-P2-C4-C5 114°,1.96
3,C1-P2-C4-C5 89°,6.60

### C=Cc1cnc(C(=O)O)nc1

conformer,shape,energy above the lowest (kJ/mol)
1,C1-C2-C3-C4 16°; N5-C6-C7-O8 -1°; C6-C7-O9-H16 0°; hydrogen bond O9-H···N10 1.98 Å,0.00
2,C1-C2-C3-C4 163°; N5-C6-C7-O8 179°; C6-C7-O9-H16 -180°,10.59

### C=C(c1cccs1)[C@H]1CO1

conformer,shape,energy above the lowest (kJ/mol)
1,C1-C2-C3-C4 -30°; C1-C2-C8-C9 -76°,0.00
2,C1-C2-C3-C4 -167°; C1-C2-C8-C9 41°,2.10
3,C1-C2-C3-C4 27°; C1-C2-C8-C9 -72°,2.40
4,C1-C2-C3-C4 28°; C1-C2-C8-C9 42°,7.64